**Electron affinities of radicals, calculated (gas phase, 298.15 K, ±2 kJ/mol)**

radical: anion | electron affinity (kJ/mol)
- CSCC[C](C)C(C)=O: CSCC[C-](C)C(C)=O | 164.7
- [CH2]C(=O)C(C)CCSC: [CH2-]C(=O)C(C)CCSC | 195.1